Geometry and vibrations (calculated, gas phase, Å, at the energy minimum)

CC[C@H]1C[C@](C)(NC)[C@]2(OC)CC[C@@H]12, C12H23NO

Frequencies (harmonic, cm-1): 59, 86, 104, 131, 153, 159, 172, 196, 221, 240, 248, 277, 288, 305, 325, 353, 361, 371, 424, 445, 486, 542, 601, 612, 665, 689, 771, 784, 811, 819, 866, 878, 906, 924, 932, 953, 993, 1032, 1050, 1059, 1077, 1091, 1104, 1109, 1124, 1134, 1149, 1163, 1173, 1185, 1199, 1206, 1224, 1237, 1241, 1259, 1267, 1278, 1291, 1305, 1322, 1331, 1361, 1399, 1402, 1412, 1448, 1455, 1473, 1476, 1480, 1485, 1494, 1496, 1501, 1503, 1505, 1510, 1513, 1520, 1526, 1534, 2997, 3011, 3023, 3028, 3029, 3031, 3056, 3070, 3075, 3079, 3083, 3086, 3092, 3099, 3108, 3111, 3114, 3119, 3126, 3134, 3136, 3149, 3501
Zero-point energy: 212.3 kcal/mol
Entropy at 298.15 K (vibrations below 60 cm^-1 counted as 60): 501.2 J/(mol K)
Rotational constants (GHz): 0.895, 0.594, 0.506

37
CC[C@H]1C[C@](C)(NC)[C@]2(OC)CC[C@@H]12
H -0.148 -3.549 2.017
H 2.877 -0.063 -2.096
C 0.192 -1.198 0.495
H 2.492 1.463 1.158
H 0.537 -3.254 -0.080
H 0.790 2.745 -0.223
C -0.793 -2.688 2.221
O 1.265 0.381 -0.964
H -0.821 -1.372 -1.423
H 0.048 3.096 1.362
H -3.053 2.537 -1.523
C -1.546 1.030 -1.908
H -0.879 0.845 1.476
C 1.089 -2.315 -0.029
C -1.077 -1.031 -0.419
H 1.215 1.087 2.340
H -2.098 2.841 -2.973
C 2.667 0.247 -1.075
C -1.517 0.478 -0.489
N -0.202 -1.397 1.897
C 0.744 0.235 0.361
H 1.950 -2.469 0.626
H 3.065 -0.505 -0.390
H -1.718 -2.823 1.663
H -1.401 3.127 -1.380
H 0.625 -1.271 2.469
H -1.886 -1.665 -0.059
H -2.201 0.396 -2.513
H -1.046 -2.697 3.279
C 0.411 2.314 0.699
C 1.429 1.279 1.291
C -0.502 1.080 0.480
H -0.549 0.967 -2.342
H -2.524 0.580 -0.077
H 1.442 -2.090 -1.032
H 3.175 1.195 -0.886
C -2.052 2.465 -1.952

CC[C@H]1C[C@@](C)(NC)[C@]2(OC)CC[C@H]12, C12H23NO

Frequencies (harmonic, cm-1): 58, 78, 91, 109, 125, 174, 184, 185, 202, 242, 255, 273, 294, 315, 347, 355, 364, 381, 426, 445, 470, 541, 572, 613, 631, 698, 772, 799, 819, 828, 880, 908, 923, 946, 960, 974, 1001, 1034, 1046, 1061, 1080, 1089, 1095, 1108, 1131, 1142, 1153, 1166, 1176, 1184, 1189, 1220, 1226, 1230, 1237, 1256, 1268, 1272, 1288, 1304, 1311, 1326, 1346, 1366, 1399, 1409, 1416, 1454, 1472, 1481, 1486, 1493, 1494, 1502, 1506, 1507, 1510, 1512, 1513, 1518, 1524, 1537, 2993, 3009, 3014, 3016, 3024, 3032, 3054, 3058, 3070, 3071, 3079, 3082, 3085, 3096, 3103, 3113, 3118, 3120, 3129, 3131, 3136, 3142, 3534
Zero-point energy: 212.3 kcal/mol
Entropy at 298.15 K (vibrations below 60 cm^-1 counted as 60): 505.0 J/(mol K)
Rotational constants (GHz): 0.978, 0.547, 0.489

37
CC[C@H]1C[C@@](C)(NC)[C@]2(OC)CC[C@H]12
H 0.927 1.003 2.455
H -0.752 1.559 -0.966
H 2.803 -1.929 2.175
C 0.607 1.392 1.492
O 1.798 0.685 -0.636
H -2.151 -0.736 0.248
C 1.805 1.927 -1.302
H 2.278 -1.498 -0.658
H 0.149 -2.594 1.906
H 0.177 -1.462 -1.567
H -0.667 -2.537 -0.450
H -1.324 2.500 1.200
H -1.543 -0.053 -2.643
H -3.933 0.660 -2.708
H -3.077 1.586 -1.478
H 3.140 -0.381 1.377
C -3.405 0.584 -1.759
C 3.007 -1.456 1.216
H 1.026 1.983 -2.065
H 2.775 2.012 -1.785
H -1.518 0.889 1.900
H 1.684 2.768 -0.615
C 0.688 -1.100 0.486
H 3.946 -1.863 0.847
C -1.445 -0.474 -0.547
H -0.856 -1.148 2.022
C -0.916 1.492 1.222
H -2.582 -1.368 -2.133
C -0.711 0.822 -0.164
C -0.320 -1.514 -0.593
N 1.955 -1.780 0.258
H 0.778 -1.135 2.670
C 0.158 -1.506 1.858
H 1.109 2.343 1.321
H -4.117 0.247 -1.004
C 0.732 0.457 0.268
C -2.226 -0.375 -1.850

C(=C/[C@H]1CC[C@H]2CCNC[C@@H]2NC1)/c1cncnc1, C15H22N4

Frequencies (harmonic, cm-1): 22, 25, 52, 66, 107, 137, 156, 192, 225, 242, 256, 294, 315, 343, 366, 378, 396, 412, 418, 459, 479, 523, 528, 562, 573, 617, 638, 690, 724, 744, 759, 779, 810, 811, 841, 851, 891, 913, 931, 933, 974, 994, 999, 1001, 1010, 1011, 1043, 1059, 1066, 1088, 1102, 1109, 1127, 1133, 1136, 1145, 1161, 1184, 1195, 1198, 1210, 1220, 1230, 1254, 1279, 1284, 1293, 1308, 1316, 1322, 1346, 1352, 1361, 1371, 1377, 1379, 1385, 1392, 1396, 1401, 1413, 1430, 1458, 1464, 1479, 1486, 1487, 1496, 1498, 1500, 1501, 1504, 1595, 1627, 1691, 2979, 3001, 3007, 3018, 3020, 3022, 3022, 3025, 3032, 3058, 3063, 3063, 3074, 3090, 3101, 3127, 3156, 3160, 3179, 3196, 3508, 3523
Zero-point energy: 226.9 kcal/mol
Entropy at 298.15 K (vibrations below 60 cm^-1 counted as 60): 537.7 J/(mol K)
Rotational constants (GHz): 1.021, 0.155, 0.147

41
C(=C/[C@H]1CC[C@H]2CCNC[C@@H]2NC1)/c1cncnc1
C -0.535 -4.290 -1.747
H -3.040 5.681 1.762
C -1.027 3.604 0.318
H -0.534 -4.032 0.955
H -0.364 -4.893 -2.638
C 1.181 -0.286 1.305
H -1.428 -2.618 -2.779
H 2.693 1.651 0.237
C 0.356 0.407 -1.037
H -0.526 -1.348 1.695
H 1.277 0.102 2.321
H -1.065 2.853 -0.460
N 0.413 -1.516 1.357
H -1.503 -4.594 -1.337
N -1.026 5.592 2.177
H -1.295 -0.369 -2.171
C -2.113 5.179 1.524
H -1.662 -0.019 -0.505
H -0.279 1.207 0.840
C -0.594 -2.806 -2.098
H 1.344 -2.071 -0.391
C 0.104 4.955 1.879
C 0.175 3.911 0.956
H 2.191 -0.551 0.977
C -0.750 -1.955 -0.837
H -1.673 -2.285 -0.343
C 0.398 -2.284 0.119
C 0.391 -3.783 0.426
C 0.658 0.848 0.406
H 1.229 -0.095 -1.467
H 2.324 3.908 0.710
C 1.459 3.255 0.677
C -0.901 -0.457 -1.156
N 0.481 -4.627 -0.758
H 0.210 1.309 -1.635
H 0.997 5.284 2.399
H 1.399 -4.520 -1.172
C 1.667 1.955 0.424
H 0.323 -2.512 -2.623
N -2.174 4.224 0.598
H 1.217 -4.014 1.097

C(=C/[C@H]1CC[C@@H]2CCNC[C@H]2NC1)/c1cncnc1, C15H22N4

Frequencies (harmonic, cm-1): 22, 28, 50, 72, 119, 124, 145, 172, 220, 245, 255, 275, 290, 322, 353, 377, 397, 411, 419, 471, 502, 515, 542, 557, 569, 638, 639, 686, 717, 745, 756, 760, 791, 822, 843, 873, 879, 923, 933, 935, 960, 991, 996, 999, 1011, 1013, 1043, 1060, 1062, 1076, 1095, 1104, 1120, 1131, 1150, 1152, 1166, 1174, 1194, 1204, 1209, 1216, 1237, 1249, 1275, 1279, 1296, 1306, 1321, 1332, 1333, 1354, 1355, 1362, 1373, 1375, 1380, 1387, 1403, 1407, 1427, 1432, 1457, 1463, 1486, 1490, 1491, 1494, 1497, 1502, 1508, 1513, 1594, 1627, 1691, 2986, 3006, 3011, 3018, 3018, 3022, 3027, 3038, 3044, 3056, 3062, 3065, 3069, 3086, 3099, 3130, 3158, 3162, 3171, 3195, 3532, 3549
Zero-point energy: 226.9 kcal/mol
Entropy at 298.15 K (vibrations below 60 cm^-1 counted as 60): 539.9 J/(mol K)
Rotational constants (GHz): 1.001, 0.157, 0.152

41
C(=C/[C@H]1CC[C@@H]2CCNC[C@H]2NC1)/c1cncnc1
N -3.962 1.889 -0.909
C -1.263 -0.392 1.469
H 2.656 -0.810 -1.733
C 4.945 -1.590 0.592
C 0.133 0.200 1.641
H -1.204 -1.401 1.050
C -2.785 1.380 -1.618
N 5.329 -2.776 0.124
H -5.507 1.233 0.326
C 2.297 0.928 0.720
H -1.941 1.518 0.822
H 4.362 1.095 0.924
H 5.452 -1.234 1.482
C -2.057 0.238 -0.888
C 4.697 -3.199 -0.971
N -0.715 0.081 -1.439
C -3.667 0.262 0.977
H -2.574 -0.701 -1.111
H -0.453 -0.893 -1.458
C -4.592 0.841 -0.115
H -3.689 2.647 -0.299
C 0.355 0.863 -0.842
H -3.872 0.730 1.942
H -4.892 0.053 -0.808
H 0.028 1.227 2.009
C 1.018 0.219 0.391
H 4.988 -4.168 -1.353
H -3.858 -0.808 1.097
H 1.243 -0.818 0.121
N 3.754 -2.549 -1.652
H 0.668 -0.350 2.418
H -2.083 2.203 -1.763
C -2.190 0.469 0.618
C 3.548 0.475 0.568
H -0.027 1.855 -0.588
C 3.942 -0.823 0.000
H 1.128 1.020 -1.597
H 2.179 1.913 1.164
C 3.394 -1.362 -1.163
H -1.706 -0.500 2.463
H -3.078 1.034 -2.611

CC(=O)NCS(=O)(=O)[C@H]1CCCC[C@]2(Cl)CCC[C@H]2N1, C13H23ClN2O3S

Frequencies (harmonic, cm-1): 23, 33, 37, 56, 75, 85, 94, 103, 138, 140, 173, 189, 200, 222, 236, 248, 258, 286, 303, 309, 333, 366, 368, 422, 453, 465, 472, 510, 526, 537, 558, 570, 608, 612, 613, 659, 685, 733, 751, 774, 807, 825, 843, 859, 881, 933, 959, 969, 992, 995, 1015, 1018, 1030, 1050, 1062, 1069, 1089, 1111, 1120, 1148, 1159, 1164, 1166, 1196, 1205, 1213, 1237, 1238, 1246, 1263, 1267, 1288, 1299, 1304, 1311, 1313, 1324, 1339, 1345, 1355, 1362, 1371, 1385, 1395, 1407, 1409, 1413, 1449, 1477, 1479, 1487, 1492, 1495, 1496, 1510, 1514, 1517, 1520, 1559, 1744, 3026, 3036, 3042, 3042, 3058, 3060, 3062, 3066, 3074, 3076, 3082, 3086, 3088, 3096, 3104, 3111, 3120, 3128, 3137, 3161, 3164, 3553, 3634
Zero-point energy: 229.8 kcal/mol
Entropy at 298.15 K (vibrations below 60 cm^-1 counted as 60): 624.0 J/(mol K)
Rotational constants (GHz): 0.417, 0.218, 0.187

43
CC(=O)NCS(=O)(=O)[C@H]1CCCC[C@]2(Cl)CCC[C@H]2N1
C 2.103 1.071 0.588
Cl 2.522 2.533 -0.424
H -0.763 1.739 2.118
C 2.928 -0.131 0.119
C 0.443 -0.504 -2.587
C 0.561 0.954 0.602
H -0.208 2.932 0.953
C 1.930 -0.353 -2.271
H 2.491 -0.758 -3.113
H 2.305 0.523 2.623
H 1.635 3.453 2.245
C -0.441 -0.184 -1.378
O -1.755 -0.963 1.680
H 3.102 -0.749 1.003
H -3.881 -3.406 1.203
C -3.127 0.109 -0.485
H -4.041 0.596 -0.821
C 1.308 2.434 2.441
C 0.103 2.077 1.551
H 0.329 -0.009 1.062
C 2.401 1.441 2.037
H 1.081 2.361 3.502
H 2.178 0.705 -2.225
C 2.359 -1.045 -0.968
H 0.178 0.165 -3.409
O -2.508 -1.315 -2.594
C -2.624 -1.634 1.149
N -0.164 1.015 -0.650
H 3.415 1.816 2.166
O -2.279 1.162 -2.717
H 1.522 -1.608 -0.550
H -2.578 0.756 0.195
S -2.142 -0.064 -1.982
H -2.134 -3.696 1.179
H 0.129 1.784 -1.237
H 0.215 -1.519 -2.917
H 3.906 0.242 -0.189
H 3.124 -1.793 -1.181
H -2.894 -3.104 2.652
H -3.948 -1.811 -0.392
C -2.920 -3.050 1.568
N -3.395 -1.154 0.131
H -0.467 -1.018 -0.676